## Isomers, computed (gas phase, 298.15 K)

### C14H16 (±0.01 eV)

| isomer | relative enthalpy (eV) |
| --- | --- |
| C=C(C)/C=C/C=C/c1ccc(C)cc1 | 0.000 |
| C=C(C)/C=C/C=C\c1ccc(C)cc1 | 0.097 |
| C=C(C)/C=C\C=C\c1ccc(C)cc1 | 0.175 |
| C=C(C)/C=C\C=C/c1ccc(C)cc1 | 0.278 |

### C9H12O2 (±0.02 eV)

| isomer | relative enthalpy (eV) |
| --- | --- |
| COCc1ccc(OC)cc1 | 0.000 |
| C=C[C@H](C=O)/C=C/CC(C)=O | 0.534 |
| C#CC[C@H](CC(=C)C)C(=O)O | 0.544 |

### C14H19N5O (±0.013 eV)

| isomer | relative enthalpy (eV) |
| --- | --- |
| CC(=O)Nc1ccc(/N=N/[C@H]2C[C@H]3CCN[C@H]3C2)nc1 | 0.000 |
| CC(=O)Nc1ccc(/N=N/[C@H]2C[C@@H]3CCN[C@H]3C2)nc1 | 0.465 |

### C10H13F3O2S (±0.011 eV)

| isomer | relative enthalpy (eV) |
| --- | --- |
| C#C[C@]1(C(F)F)C[C@@H](F)C[C@@H](S(C)(=O)=O)C1 | 0.000 |
| C#C[C@]1(C(F)F)C[C@H](F)C[C@@H](S(C)(=O)=O)C1 | 0.021 |
| C#C[C@]1(C(F)F)C[C@@H](F)C[C@H](S(C)(=O)=O)C1 | 0.059 |
| C#C[C@]1(C(F)F)C[C@H](F)C[C@H](S(C)(=O)=O)C1 | 0.099 |

### C11H15NO (±0.01 eV)

| isomer | relative enthalpy (eV) |
| --- | --- |
| C/N=C(\Cc1ccc(C)cc1)OC | 0.000 |
| C/N=C(/Cc1ccc(C)cc1)OC | 0.152 |

### C12H9F2N3O (±0.03 eV)

| isomer | relative enthalpy (eV) |
| --- | --- |
| O=C(Nc1cccnn1)c1ccccc1C(F)F | 0.000 |
| NCc1c(C#CCC#CC(F)F)ncnc1C=O | 3.637 |

### C6H10N2O2 (±0.009 eV)

| isomer | relative enthalpy (eV) |
| --- | --- |
| C/N=C(\C[C@H]1CO1)C(N)=O | 0.000 |
| C/N=C(/C[C@H]1CO1)C(N)=O | 0.157 |

### C4H6ClFO (±0.007 eV)

| isomer | relative enthalpy (eV) |
| --- | --- |
| FC[C@H]1O[C@@H]1CCl | 0.000 |
| FC[C@H]1O[C@H]1CCl | 0.061 |